Computed bond lengths and angles (gas phase, atoms numbered as in the SMILES, hydrogens last):

**CC(C)N1C[C@H](C2CC2)CC1=O**

bond,length (Å)
C1-C2,1.522
C2-C3,1.522
C2-N4,1.453
N4-C5,1.451
C5-C6,1.537
C6-C7,1.507
C7-C8,1.500
C8-C9,1.508
C6-C10,1.530
C10-C11,1.518
C11=O12,1.217
C11-N4,1.362
C9-C7,1.499

angle,value (degrees)
C1-C2-C3,111.8
C1-C2-N4,110.9
C3-C2-N4,110.8
C2-N4-C5,123.7
C2-N4-C11,122.4
C5-N4-C11,113.4
N4-C5-C6,103.1
C5-C6-C7,111.0
C5-C6-C10,102.8
C7-C6-C10,111.4
C6-C7-C8,119.3
C6-C7-C9,119.2
C8-C7-C9,60.4
C7-C8-C9,59.8

**CC(C)N1C[C@H](CN)CC1=O**

bond,length (Å)
C1-C2,1.522
C2-C3,1.522
C2-N4,1.453
N4-C5,1.453
C5-C6,1.534
C6-C7,1.524
C7-N8,1.460
C6-C9,1.528
C9-C10,1.519
C10=O11,1.218
C10-N4,1.360

angle,value (degrees)
C1-C2-C3,111.7
C1-C2-N4,110.9
C3-C2-N4,110.8
C2-N4-C5,123.6
C2-N4-C10,122.3
C5-N4-C10,113.6
N4-C5-C6,103.1
C5-C6-C7,110.8
C5-C6-C9,103.2
C7-C6-C9,110.9
C6-C7-N8,110.7
C6-C9-C10,104.3
C9-C10-O11,126.6
C9-C10-N4,107.4